## Bond dissociation enthalpies, calculated (isolated molecules, 298.15 K, some bonds left out, machine-learned potential, ±0.02 eV)

### CC(=O)c1nc(S)cs1

bond: radicals formed; bond dissociation enthalpy (eV)
C-C: [CH3] + O=[C]c1nc(S)cs1; 3.856
C-S: CC(=O)c1n[c]cs1 + [SH]; 3.874
C-H: [CH2]C(=O)c1nc(S)cs1 + [H]; 4.157
S-H: CC(=O)c1nc([S])cs1 + [H]; 3.497
C-H: CC(=O)c1nc(S)[c]s1 + [H]; 5.167

### CC(=O)c1nccs1

C-C: [CH3] + O=[C]c1nccs1; 3.852
C-C: C[C]=O + [c]1nccs1; 4.268
C-H: [CH2]C(=O)c1nccs1 + [H]; 4.156
C-H: CC(=O)c1n[c]cs1 + [H]; 4.972
C-H: CC(=O)c1nc[c]s1 + [H]; 5.137

### CC(C)c1csc(F)n1

C-C: [CH3] + C[CH]c1csc(F)n1; 3.330
C-C: C[CH]C + Fc1n[c]cs1; 4.595
C-F: CC(C)c1cs[c]n1 + [F]; 5.330
C-H: [CH2]C(C)c1csc(F)n1 + [H]; 4.428
C-H: C[C](C)c1csc(F)n1 + [H]; 3.705
C-H: CC(C)c1[c]sc(F)n1 + [H]; 5.145